Conformers, computed (isolated molecules, atoms numbered as in the SMILES, hydrogens last, ±0.4 kJ/mol)

**N#CCNS(=O)(=O)CCc1ccccc1**

| conformer | shape | relative energy (kJ/mol) |
| --- | --- | --- |
| 1 | C2-C3-N4-S5 77°; C3-N4-S5-O6 164°; N4-S5-C8-C9 -76°; S5-C8-C9-C10 62°; C8-C9-C10-C11 -106° | 0.0 |
| 2 | C2-C3-N4-S5 -87°; C3-N4-S5-O6 -25°; N4-S5-C8-C9 60°; S5-C8-C9-C10 -178°; C8-C9-C10-C11 75° | 13.8 |
| 3 | C2-C3-N4-S5 82°; C3-N4-S5-O6 39°; N4-S5-C8-C9 180°; S5-C8-C9-C10 180°; C8-C9-C10-C11 89° | 15.8 |
| 4 | C2-C3-N4-S5 -77°; C3-N4-S5-O6 -15°; N4-S5-C8-C9 -176°; S5-C8-C9-C10 -178°; C8-C9-C10-C11 -81° | 17.3 |

**N#CCNS(=O)(=O)CN**

| conformer | shape | relative energy (kJ/mol) |
| --- | --- | --- |
| 1 | C2-C3-N4-S5 -84°; C3-N4-S5-O6 -47°; N4-S5-C8-N9 60°; S5-C8-N9-H15 -75° | 0.0 |
| 2 | C2-C3-N4-S5 -81°; C3-N4-S5-O6 -149°; N4-S5-C8-N9 64°; S5-C8-N9-H15 55° | 1.8 |
| 3 | C2-C3-N4-S5 83°; C3-N4-S5-O6 169°; N4-S5-C8-N9 180°; S5-C8-N9-H15 -61° | 3.4 |
| 4 | C2-C3-N4-S5 170°; C3-N4-S5-O6 147°; N4-S5-C8-N9 -63°; S5-C8-N9-H15 62° | 5.1 |